Geometry and vibrations of N#CCO, C2H3NO (computed, gas phase, Å, at the energy minimum):

7
C2H3NO
C -0.1733 -0.3729 0.2571
H 0.5590 -1.1713 0.3888
N 0.0244 0.5077 -2.2124
H 0.8495 1.0561 1.0838
C -0.0803 0.1134 -1.1309
H -1.1634 -0.7920 0.4132
O -0.0159 0.6590 1.2004

Vibrational wavenumbers, cm⁻¹: 206, 284, 363, 575, 902, 994, 1095, 1234, 1378, 1425, 1502, 2294, 3054, 3132, 3843
Zero-point energy: 133.3 kJ/mol
Entropy at 298.15 K (vibrations below 60 cm^-1 counted as 60): 281.4 J/(mol K)
Rotational constants (GHz): 33.735, 4.856, 4.401